## Conformers (calculated, isolated molecules, atoms numbered as in the SMILES, hydrogens last, ±0.1 kcal/mol)

### CN(C)C[C@H](F)CCO

conformer,shape,energy above the lowest (kcal/mol)
1,C1-N2-C4-C5 75°; N2-C4-C5-F6 -167°; C4-C5-C7-C8 -76°; C5-C7-C8-O9 75°; C7-C8-O9-H23 -58°; hydrogen bond O9-H···N2 1.84 Å,0.00
2,C1-N2-C4-C5 70°; N2-C4-C5-F6 -80°; C4-C5-C7-C8 173°; C5-C7-C8-O9 -77°; C7-C8-O9-H23 54°,2.99
3,C1-N2-C4-C5 166°; N2-C4-C5-F6 80°; C4-C5-C7-C8 -58°; C5-C7-C8-O9 -55°; C7-C8-O9-H23 -66°,3.13
4,C1-N2-C4-C5 69°; N2-C4-C5-F6 175°; C4-C5-C7-C8 58°; C5-C7-C8-O9 70°; C7-C8-O9-H23 -45°,3.37
5,C1-N2-C4-C5 67°; N2-C4-C5-F6 180°; C4-C5-C7-C8 -82°; C5-C7-C8-O9 -57°; C7-C8-O9-H23 -66°,3.88

### N[C@](O)(CC1CC1)Oc1ccccc1

conformer,shape,energy above the lowest (kcal/mol)
1,H15-N1-C2-O3 -71°; N1-C2-O3-H17 -29°; N1-C2-C4-C5 -63°; C2-C4-C5-C6 88°; N1-C2-O8-C9 174°,0.00
2,H15-N1-C2-O3 -171°; N1-C2-O3-H17 41°; N1-C2-C4-C5 -63°; C2-C4-C5-C6 87°; N1-C2-O8-C9 174°,0.08
3,H15-N1-C2-O3 -163°; N1-C2-O3-H17 40°; N1-C2-C4-C5 -59°; C2-C4-C5-C6 -163°; N1-C2-O8-C9 179°,0.35
4,H15-N1-C2-O3 -171°; N1-C2-O3-H17 41°; N1-C2-C4-C5 57°; C2-C4-C5-C6 -160°; N1-C2-O8-C9 -82°,0.49
5,H15-N1-C2-O3 60°; N1-C2-O3-H17 -169°; N1-C2-C4-C5 179°; C2-C4-C5-C6 -87°; N1-C2-O8-C9 -49°,0.51

### O=C1OC[C@H](CCO)[C@@H]1c1ccc([N+](=O)[O-])cc1

conformer,shape,energy above the lowest (kcal/mol)
1,C4-C5-C6-C7 70°; C5-C6-C7-O8 57°; C6-C7-O8-H26 174°; C5-C9-C10-C11 -97°; C12-C13-N14-O15 0°,0.00
2,C4-C5-C6-C7 70°; C5-C6-C7-O8 -63°; C6-C7-O8-H26 -176°; C5-C9-C10-C11 -81°; C12-C13-N14-O15 2°,0.03
3,C4-C5-C6-C7 155°; C5-C6-C7-O8 58°; C6-C7-O8-H26 -178°; C5-C9-C10-C11 -85°; C12-C13-N14-O15 -178°,0.06
4,C4-C5-C6-C7 85°; C5-C6-C7-O8 -60°; C6-C7-O8-H26 -176°; C5-C9-C10-C11 -98°; C12-C13-N14-O15 179°,0.21
5,C4-C5-C6-C7 163°; C5-C6-C7-O8 -57°; C6-C7-O8-H26 180°; C5-C9-C10-C11 82°; C12-C13-N14-O15 -1°,0.43